# Calculated enthalpies of isomers (isolated molecules, 298.15 K)

## C15H14O2 (±0.3 kcal/mol)

isomer,enthalpy above the lowest of these (kcal/mol)
C=C[C@@H](O/C=C/c1ccccc1)c1ccco1,0.5
C=C[C@@H](O/C=C\c1ccccc1)c1ccco1,0.0

## C4H9NO (±0.3 kcal/mol)

isomer,enthalpy above the lowest of these (kcal/mol)
C[C@@H](N)[C@@H]1CO1,31.6
CC(=O)[C@@H](C)N,3.6
CC(=O)N(C)C,0.0

## C5H7BrN4 (±0.5 kcal/mol)

isomer,enthalpy above the lowest of these (kcal/mol)
NCc1nc(N)cc(Br)n1,0.0
Cc1cc(Br)c(NN)nn1,48.3

## C11H15FO4S (±0.3 kcal/mol)

isomer,enthalpy above the lowest of these (kcal/mol)
COC(=O)[C@@H]1CO[C@@]2(C)CSC[C@H](C=O)[C@]12F,4.6
COC(=O)[C@@H]1CO[C@@]2(C)CSC[C@H](C=O)[C@@]12F,0.0
COC(=O)[C@@H]1CO[C@]2(C)CSC[C@@H](C=O)[C@@]12F,2.1
COC(=O)[C@@H]1CO[C@@]2(C)CSC[C@@H](C=O)[C@@]12F,1.0

## C9H18ClN (±0.5 kcal/mol)

isomer,enthalpy above the lowest of these (kcal/mol)
CN(C)[C@H]1CC[C@@H](CCl)CC1,12.0
CC(C)(C)[C@@H]1CCC[C@H](Cl)N1,0.0
CN(/C=C/CCl)CC(C)(C)C,22.1

## C6H10O2 (±0.18 kcal/mol)

isomer,enthalpy above the lowest of these (kcal/mol)
C/C=C\C(=O)CCO,2.3
C/C=C/C(=O)CCO,0.0

## C8H12O3S (±0.2 kcal/mol)

isomer,enthalpy above the lowest of these (kcal/mol)
CS(=O)(=O)[C@@H]1CCC=C[C@@H]1C=O,0.7
CS(=O)(=O)[C@@H]1CCC=C[C@H]1C=O,0.0

## C7H12O2 (±0.4 kcal/mol)

isomer,enthalpy above the lowest of these (kcal/mol)
CC(C)/C=C/OCC=O,9.1
O/C=C\OCC1CCC1,23.4
C=C/C=C/OCCOC,27.4
CC(C)CO/C=C/C=O,0.0
C=CCCO/C=C/CO,20.8
OCCO/C=C/C1CC1,26.5
C=COC/C=C/CCO,20.0
C=COC/C=C/COC,31.4
C=C/C=C/OCCCO,15.7
OC/C=C/[C@@H](O)C1CC1,20.2
C=CO[C@@H](C)/C=C/CO,17.9
CCO/C=C/CC(C)=O,0.4